Calculated geometry and vibrations (isolated molecules, Å, at the energy minimum):

CO[C@H]1C[C@@]2(C(F)(F)F)CCCC[C@@]2(OC)CS1, C12H19F3O2S:

Frequencies (harmonic, cm-1): 51, 73, 90, 98, 109, 139, 156, 165, 188, 221, 229, 249, 265, 280, 296, 321, 338, 342, 358, 362, 386, 428, 437, 485, 490, 509, 544, 572, 603, 610, 666, 701, 727, 790, 806, 822, 874, 890, 896, 934, 952, 979, 998, 1016, 1036, 1081, 1089, 1108, 1119, 1132, 1141, 1159, 1164, 1176, 1181, 1185, 1196, 1212, 1229, 1233, 1237, 1253, 1268, 1284, 1312, 1323, 1328, 1357, 1361, 1374, 1387, 1400, 1403, 1422, 1474, 1476, 1484, 1489, 1490, 1500, 1502, 1509, 1510, 1515, 1521, 1524, 3019, 3021, 3035, 3037, 3052, 3054, 3064, 3070, 3081, 3084, 3086, 3088, 3097, 3116, 3118, 3134, 3139, 3145, 3148
Zero-point energy: 193.2 kcal/mol
Entropy at 298.15 K (vibrations below 60 cm^-1 counted as 60): 550.6 J/(mol K)
Rotational constants (GHz): 0.494, 0.361, 0.321

37
CO[C@H]1C[C@@]2(C(F)(F)F)CCCC[C@@]2(OC)CS1 C12H19F3O2S
C -0.0560 -0.0862 3.4334
C 0.9201 2.1474 0.9836
C -1.2787 -1.2040 -1.7091
C 0.0295 -0.4530 -1.5119
H 1.3413 2.0199 -1.1229
H -2.5023 0.1256 -4.4379
H -0.1582 0.6067 -1.6668
C 1.1593 -2.0833 0.0189
F 1.7428 -2.5114 -1.1178
O -1.7834 -1.0941 -3.0129
H -2.4514 0.8706 -2.8268
H 2.7693 2.2146 -0.1319
C 2.0235 0.2105 -0.1391
H -1.0968 -0.3849 3.5698
C 0.7152 -0.6135 -0.1413
H -0.9561 1.6395 0.0491
O 0.4736 -0.5215 2.1984
F 2.0532 -2.2774 0.9845
H -1.0381 1.6863 1.7838
H 0.5449 -0.5686 4.1988
H 2.5759 -0.0293 0.7677
H 0.7287 3.2203 0.9474
C -1.6011 -0.8068 1.0023
H 0.7240 -0.7761 -2.2891
F 0.1468 -2.9327 0.2551
H 1.4410 1.9421 1.9218
H 2.6311 -0.1097 -0.9872
H -2.2277 -0.3360 1.7597
H 0.0226 0.9960 3.5553
C -0.2193 -0.1330 1.0125
S -2.5489 -0.6170 -0.5239
C 1.8006 1.7163 -0.1793
C -0.3976 1.3893 0.9513
H -1.5047 -1.8583 1.2542
C -1.9219 0.2207 -3.5256
H -0.9537 0.6619 -3.7680
H -1.1474 -2.2712 -1.5561

CO[C@H]1C[C@]2(C(N)=O)OCS[C@H]2CS1, C8H13NO3S2:

Frequencies (harmonic, cm-1): 50, 66, 78, 113, 133, 162, 190, 208, 237, 257, 264, 294, 316, 326, 375, 413, 445, 475, 524, 526, 589, 600, 627, 692, 701, 737, 747, 789, 829, 876, 920, 961, 986, 1028, 1036, 1072, 1092, 1098, 1141, 1153, 1182, 1186, 1190, 1224, 1234, 1239, 1286, 1298, 1309, 1336, 1357, 1365, 1373, 1394, 1472, 1475, 1479, 1494, 1517, 1519, 1610, 1775, 2992, 3007, 3044, 3057, 3061, 3080, 3087, 3118, 3137, 3154, 3172, 3604, 3745
Zero-point energy: 135.4 kcal/mol
Entropy at 298.15 K (vibrations below 60 cm^-1 counted as 60): 493.6 J/(mol K)
Rotational constants (GHz): 0.906, 0.495, 0.408

27
CO[C@H]1C[C@]2(C(N)=O)OCS[C@H]2CS1 C8H13NO3S2
H 1.9752 -1.0944 -0.2763
H 2.0973 -2.1663 1.1403
C -0.3634 -0.1090 -1.4305
C -2.0249 -2.3580 -0.7243
O 0.9235 1.9450 0.0939
H 1.9669 3.4480 1.0642
C -0.8270 0.6406 0.9597
H 2.2318 3.2586 -0.6864
H 2.9586 2.1021 0.4548
H -0.3046 -1.8170 1.6021
H -1.2645 0.2824 1.8910
C 0.0749 -1.6577 0.5918
H -1.2180 0.7769 -3.0447
N -1.3831 0.4879 -2.0985
S -0.3782 -3.1122 -0.3958
H 0.4574 1.9397 2.0936
S 1.7593 0.0353 1.8646
O 0.7377 -0.2666 -1.9119
H -2.1370 -2.2361 -1.8027
H -1.4646 1.4254 0.5518
H -2.3171 0.4579 -1.7354
C -0.7743 -0.5412 -0.0004
C 2.0899 2.7278 0.2494
C 1.5513 -1.3379 0.6910
C 0.5417 1.2483 1.2458
H -2.8231 -2.9755 -0.3248
O -2.0860 -1.1040 -0.0624